**Calculated effects of one substituent (gas phase, 298.15 K, from a machine-learned potential, ±0.5 kcal/mol)**

**Bond dissociation enthalpy**

substituent	molecule	product	bond dissociation enthalpy (kcal/mol)
methoxy	COC(NC(=O)c1ccccc1)SC	COC([NH])SC + O=[C]c1ccccc1	94.0
chloro	CSC(Cl)NC(=O)c1ccccc1	CSC([NH])Cl + O=[C]c1ccccc1	94.3
mercapto	CSC(S)NC(=O)c1ccccc1	CSC([NH])S + O=[C]c1ccccc1	94.4
phenyl	CSC(NC(=O)c1ccccc1)c1ccccc1	CSC([NH])c1ccccc1 + O=[C]c1ccccc1	94.5
nitro	CSC(NC(=O)c1ccccc1)[N+](=O)[O-]	CSC([NH])[N+](=O)[O-] + O=[C]c1ccccc1	94.5
acetoxy	CSC(NC(=O)c1ccccc1)OC(C)=O	CSC([NH])OC(C)=O + O=[C]c1ccccc1	94.5
amino	CSC(N)NC(=O)c1ccccc1	CSC([NH])N + O=[C]c1ccccc1	94.7
hydroxy	CSC(O)NC(=O)c1ccccc1	CSC([NH])O + O=[C]c1ccccc1	94.8
dimethylamino	CSC(NC(=O)c1ccccc1)N(C)C	CSC([NH])N(C)C + O=[C]c1ccccc1	95.0
cyano	CSC(C#N)NC(=O)c1ccccc1	CSC([NH])C#N + O=[C]c1ccccc1	95.1
carboxy	CSC(NC(=O)c1ccccc1)C(=O)O	CSC([NH])C(=O)O + O=[C]c1ccccc1	95.4
ethynyl	C#CC(NC(=O)c1ccccc1)SC	C#CC([NH])SC + O=[C]c1ccccc1	95.6
cyclopropyl	CSC(NC(=O)c1ccccc1)C1CC1	CSC([NH])C1CC1 + O=[C]c1ccccc1	95.7
methyl	CSC(C)NC(=O)c1ccccc1	CSC(C)[NH] + O=[C]c1ccccc1	95.8
methylsulfonyl	CSC(NC(=O)c1ccccc1)S(C)(=O)=O	CSC([NH])S(C)(=O)=O + O=[C]c1ccccc1	95.8
isopropyl	CSC(NC(=O)c1ccccc1)C(C)C	CSC([NH])C(C)C + O=[C]c1ccccc1	96.0
trifluoromethyl	CSC(NC(=O)c1ccccc1)C(F)(F)F	CSC([NH])C(F)(F)F + O=[C]c1ccccc1	96.1
carbamoyl	CSC(NC(=O)c1ccccc1)C(N)=O	CSC([NH])C(N)=O + O=[C]c1ccccc1	96.4
formyl	CSC(C=O)NC(=O)c1ccccc1	CSC([NH])C=O + O=[C]c1ccccc1	96.5
hydroxymethyl	CSC(CO)NC(=O)c1ccccc1	CSC([NH])CO + O=[C]c1ccccc1	96.7

substituent	molecule	product	bond dissociation enthalpy (kcal/mol)
vinyl	C=CCCc1cccc(Cl)c1	[CH2]C=C + [CH2]c1cccc(Cl)c1	63.0
phenyl	Clc1cccc(CCc2ccccc2)c1	[CH2]c1cccc(Cl)c1 + [CH2]c1ccccc1	66.6
dimethylamino	CN(C)CCc1cccc(Cl)c1	[CH2]N(C)C + [CH2]c1cccc(Cl)c1	69.2
methylthio	CSCCc1cccc(Cl)c1	[CH2]SC + [CH2]c1cccc(Cl)c1	70.2
cyano	N#CCCc1cccc(Cl)c1	[CH2]C#N + [CH2]c1cccc(Cl)c1	71.0
mercapto	SCCc1cccc(Cl)c1	[CH2]S + [CH2]c1cccc(Cl)c1	72.1
methoxy	COCCc1cccc(Cl)c1	[CH2]OC + [CH2]c1cccc(Cl)c1	74.9
cyclopropyl	Clc1cccc(CCC2CC2)c1	[CH2]c1cccc(Cl)c1 + [CH2]C1CC1	75.1
methyl	CCCc1cccc(Cl)c1	[CH2]C + [CH2]c1cccc(Cl)c1	77.1
ethyl	CCCCc1cccc(Cl)c1	[CH2]CC + [CH2]c1cccc(Cl)c1	77.5
tert-butyl	CC(C)(C)CCc1cccc(Cl)c1	[CH2]C(C)(C)C + [CH2]c1cccc(Cl)c1	77.5
isopropyl	CC(C)CCc1cccc(Cl)c1	[CH2]C(C)C + [CH2]c1cccc(Cl)c1	77.6
H	CCc1cccc(Cl)c1	[CH3] + [CH2]c1cccc(Cl)c1	77.8
acetoxy	CC(=O)OCCc1cccc(Cl)c1	[CH2]OC(C)=O + [CH2]c1cccc(Cl)c1	77.9
aminomethyl	NCCCc1cccc(Cl)c1	[CH2]CN + [CH2]c1cccc(Cl)c1	78.5
hydroxymethyl	OCCCc1cccc(Cl)c1	[CH2]CO + [CH2]c1cccc(Cl)c1	78.5
nitro	O=[N+]([O-])CCc1cccc(Cl)c1	[CH2][N+](=O)[O-] + [CH2]c1cccc(Cl)c1	78.6
benzyl	Clc1cccc(CCCc2ccccc2)c1	[CH2]c1cccc(Cl)c1 + [CH2]Cc1ccccc1	79.0
trifluoromethyl	FC(F)(F)CCc1cccc(Cl)c1	[CH2]C(F)(F)F + [CH2]c1cccc(Cl)c1	80.8
methylsulfonyl	CS(=O)(=O)CCc1cccc(Cl)c1	[CH2]S(C)(=O)=O + [CH2]c1cccc(Cl)c1	81.5

**Proton affinity**

substituent	molecule	product	proton affinity (kcal/mol)
trifluoromethoxy	O=COCCOC(F)(F)F	O=C[OH+]CCOC(F)(F)F	168.7
trifluoromethyl	O=COCCC(F)(F)F	O=C[OH+]CCC(F)(F)F	169.0
bromo	O=COCCBr	O=C[OH+]CCBr	172.2
4-nitrophenyl	O=COCCc1ccc([N+](=O)[O-])cc1	O=C[OH+]CCc1ccc([N+](=O)[O-])cc1	172.4
difluoromethyl	O=COCCC(F)F	O=C[OH+]CCC(F)F	172.8
ethynyl	C#CCCOC=O	C#CCC[OH+]C=O	174.2
mercapto	O=COCCS	O=C[OH+]CCS	174.7
4-(trifluoromethyl)phenyl	O=COCCc1ccc(C(F)(F)F)cc1	O=C[OH+]CCc1ccc(C(F)(F)F)cc1	174.7
tert-butyl	CC(C)(C)CCOC=O	CC(C)(C)CC[OH+]C=O	175.0
hydroxy	O=COCCO	O=C[OH+]CCO	176.6
chloromethyl	O=COCCCCl	O=C[OH+]CCCCl	177.4
vinyl	C=CCCOC=O	C=CCC[OH+]C=O	177.4
fluoromethyl	O=COCCCF	O=C[OH+]CCCF	177.6
phenoxy	O=COCCOc1ccccc1	O=C[OH+]CCOc1ccccc1	178.4
phenyl	O=COCCc1ccccc1	O=C[OH+]CCc1ccccc1	181.0
propargyl	C#CCCCOC=O	C#CCCC[OH+]C=O	181.9
allyl	C=CCCCOC=O	C=CCCC[OH+]C=O	182.1
2-furyl	O=COCCc1ccco1	O=C[OH+]CCc1ccco1	182.1
4-methoxyphenyl	COc1ccc(CCOC=O)cc1	COc1ccc(CC[OH+]C=O)cc1	182.2
4-aminophenyl	Nc1ccc(CCOC=O)cc1	Nc1ccc(CC[OH+]C=O)cc1	184.0